Vibrations (calculated, isolated molecules, harmonic)

C=C[C@H](OC/C=C\[C@@H]1CO1)C(=C)C, C11H16O2:

Vibrational wavenumbers, cm⁻¹: 28, 39, 57, 71, 91, 120, 147, 164, 198, 212, 252, 275, 313, 351, 395, 438, 475, 498, 562, 591, 656, 731, 739, 749, 831, 851, 869, 903, 928, 941, 948, 958, 984, 996, 1012, 1024, 1038, 1056, 1076, 1098, 1113, 1144, 1159, 1180, 1193, 1277, 1280, 1305, 1314, 1322, 1332, 1362, 1375, 1413, 1423, 1446, 1457, 1467, 1482, 1490, 1502, 1526, 1691, 1704, 1717, 3005, 3011, 3038, 3070, 3102, 3105, 3132, 3138, 3140, 3156, 3161, 3172, 3197, 3209, 3228, 3253
Zero-point energy: 6.723 eV
Entropy at 298.15 K (vibrations below 60 cm^-1 counted as 60): 502.0 J/(mol K)
Rotational constants (GHz): 1.183, 0.530, 0.456

CCOc1ccc(/C(=N/O)C(=O)O)s1, C8H9NO4S:

Vibrational wavenumbers, cm⁻¹: 39, 40, 52, 82, 101, 108, 157, 169, 219, 252, 260, 270, 325, 349, 398, 405, 432, 499, 532, 581, 593, 623, 678, 708, 742, 778, 784, 806, 836, 876, 913, 927, 1011, 1070, 1090, 1145, 1185, 1189, 1248, 1264, 1302, 1309, 1368, 1392, 1404, 1426, 1437, 1494, 1510, 1523, 1541, 1596, 1661, 1814, 3025, 3055, 3070, 3137, 3144, 3216, 3244, 3757, 3845
Zero-point energy: 4.588 eV
Entropy at 298.15 K (vibrations below 60 cm^-1 counted as 60): 505.5 J/(mol K)
Rotational constants (GHz): 1.702, 0.275, 0.246

CS[C@]1(Br)C[C@@]2(S(=O)(=O)CF)[C@H]([C@H]3CC[C@H]31)[N@@]2C(F)(F)S, C11H15BrF3NO2S3:

Vibrational wavenumbers, cm⁻¹: 32, 40, 52, 72, 74, 85, 98, 123, 147, 156, 160, 178, 189, 198, 203, 217, 231, 245, 269, 276, 282, 293, 310, 344, 354, 390, 402, 420, 449, 467, 513, 530, 560, 578, 608, 639, 686, 695, 730, 736, 760, 781, 800, 837, 861, 870, 896, 912, 930, 958, 959, 968, 977, 995, 1006, 1054, 1076, 1086, 1099, 1104, 1124, 1140, 1151, 1174, 1182, 1197, 1225, 1240, 1244, 1256, 1268, 1281, 1289, 1320, 1352, 1356, 1357, 1366, 1385, 1432, 1464, 1473, 1476, 1488, 1495, 1520, 1540, 2716, 3046, 3063, 3079, 3084, 3086, 3096, 3102, 3112, 3140, 3147, 3165, 3170, 3174, 3178
Zero-point energy: 7.074 eV
Entropy at 298.15 K (vibrations below 60 cm^-1 counted as 60): 648.4 J/(mol K)
Rotational constants (GHz): 0.288, 0.174, 0.150

COC(=O)C/C(O)=C\C(C)(C)C, C9H16O3:

Vibrational wavenumbers, cm⁻¹: 25, 41, 73, 132, 150, 157, 190, 212, 220, 255, 291, 300, 306, 337, 363, 379, 399, 467, 486, 530, 565, 580, 624, 773, 791, 851, 870, 919, 944, 948, 961, 974, 1008, 1042, 1056, 1057, 1173, 1186, 1203, 1221, 1247, 1263, 1285, 1291, 1316, 1378, 1401, 1402, 1422, 1441, 1467, 1482, 1489, 1491, 1492, 1498, 1507, 1511, 1512, 1524, 1739, 1772, 3026, 3028, 3032, 3043, 3071, 3100, 3102, 3107, 3109, 3117, 3119, 3153, 3156, 3187, 3194, 3698
Zero-point energy: 6.585 eV
Entropy at 298.15 K (vibrations below 60 cm^-1 counted as 60): 485.0 J/(mol K)
Rotational constants (GHz): 1.514, 0.514, 0.436